A relaxed molecule, computed positions (Å). Atoms in no particular order

| atom | x (Å) | y (Å) | z (Å) |
| --- | --- | --- | --- |
| F1 | 1.135 | 2.221 | -2.703 |
| F2 | -0.908 | 2.904 | -2.720 |
| C3 | 0.525 | -1.160 | -0.141 |
| C4 | -0.126 | -0.276 | 2.009 |
| C5 | 0.909 | -0.964 | 2.617 |
| F6 | 0.079 | 2.552 | -0.850 |
| O7 | -2.362 | 0.828 | 0.740 |
| C8 | -0.034 | 2.104 | -2.104 |
| C9 | 1.559 | -1.867 | 0.459 |
| C10 | -1.618 | 0.504 | -1.466 |
| H11 | -2.378 | 1.256 | -1.664 |
| O12 | -0.400 | 0.813 | -2.154 |
| H13 | -0.798 | 0.339 | 2.590 |
| F14 | 2.731 | -2.423 | 2.408 |
| C15 | -1.478 | 0.369 | 0.048 |
| C16 | 1.731 | -1.750 | 1.826 |
| C17 | -0.326 | -0.365 | 0.628 |
| H18 | 2.226 | -2.493 | -0.114 |
| H19 | 1.085 | -0.907 | 3.681 |
| H20 | 0.392 | -1.235 | -1.210 |
| H21 | -1.942 | -0.448 | -1.881 |

SMILES: O=C(COC(F)(F)F)c1ccc(F)cc1